Conformers of CC(=O)N[C@@H](O)/C=C/C(=O)C(C)C (computed, isolated molecules, atoms numbered as in the SMILES, hydrogens last, ±0.1 kcal/mol):

conformer	shape	ΔE (kcal/mol)
1	C1-C2-N4-C5 -174°; C2-N4-C5-O6 60°; N4-C5-O6-H19 -64°; N4-C5-C7-C8 -124°; C7-C8-C9-O10 -2°; hydrogen bond O6-H···O3 2.18 Å	0.00
2	C1-C2-N4-C5 -177°; C2-N4-C5-O6 61°; N4-C5-O6-H19 -64°; N4-C5-C7-C8 -124°; C7-C8-C9-O10 -1°; hydrogen bond O6-H···O3 2.19 Å	0.86
3	C1-C2-N4-C5 -174°; C2-N4-C5-O6 63°; N4-C5-O6-H19 -65°; N4-C5-C7-C8 24°; C7-C8-C9-O10 179°; hydrogen bond O6-H···O3 2.24 Å	1.31
4	C1-C2-N4-C5 -177°; C2-N4-C5-O6 59°; N4-C5-O6-H19 -62°; N4-C5-C7-C8 93°; C7-C8-C9-O10 177°; hydrogen bond O6-H···O3 2.13 Å	2.12
5	C1-C2-N4-C5 173°; C2-N4-C5-O6 -49°; N4-C5-O6-H19 61°; N4-C5-C7-C8 3°; C7-C8-C9-O10 -15°; hydrogen bond O6-H···O3 2.07 Å	2.66